**Computed bonds broken and formed (isolated molecules, 298.15 K, bond dissociation enthalpies in kcal/mol, ±0.6 kcal/mol)**

Cc1ccc(C=CC=CCO)cc1 + [H][H] → C=CC=CCO + Cc1ccccc1; broken C-C in Cc1ccc(C=CC=CCO)cc1 118.5, H-H in [H][H] 104.1; formed C-H in C=CC=CCO 111.8, C-H in Cc1ccccc1 112.9; ΔH 222.6 - 224.7 = -2.1 kcal/mol